Computed electron affinities of radicals (isolated molecules, 298.15 K, from a machine-learned potential, ±2 kJ/mol)

| radical | anion | electron affinity (kJ/mol) |
| --- | --- | --- |
| Cc1cccc(C[CH]C#N)c1 | Cc1cccc(C[CH-]C#N)c1 | 153 |